Computed electron affinities of radicals (isolated molecules, 298.15 K, machine-learned potential, ±0.019 eV):

radical,anion,electron affinity (eV)
[O]B(O)CPCO,[O-]B(O)CPCO,3.912
CSC1C[CH]C(=O)O1,CSC1C[CH-]C(=O)O1,1.961
CO[CH]C(=O)Br,CO[CH-]C(=O)Br,2.313